# Vibrations (computed, gas phase, harmonic)

## COC1=C[C@H]1CN, C5H9NO

Harmonic vibrations (cm^-1): 68, 100, 137, 180, 237, 265, 334, 442, 453, 571, 661, 746, 842, 899, 946, 1001, 1026, 1061, 1107, 1128, 1183, 1186, 1227, 1302, 1354, 1393, 1412, 1470, 1496, 1499, 1512, 1665, 1842, 3036, 3037, 3041, 3086, 3116, 3172, 3306, 3491, 3576
Zero-point energy: 357 kJ/mol
Entropy at 298.15 K (vibrations below 60 cm^-1 counted as 60): 371.8 J/(mol K)
Rotational constants (GHz): 5.589, 1.508, 1.271

## C=C[C@H](S)OC/C=C/CN, C7H13NOS

Harmonic vibrations (cm^-1): 34, 37, 66, 101, 108, 150, 195, 231, 244, 261, 312, 332, 354, 404, 485, 547, 563, 643, 715, 789, 865, 904, 919, 951, 973, 992, 996, 1014, 1030, 1082, 1089, 1108, 1133, 1173, 1203, 1262, 1283, 1316, 1321, 1325, 1353, 1379, 1391, 1426, 1450, 1496, 1518, 1664, 1688, 1724, 2702, 2981, 2993, 3049, 3059, 3094, 3130, 3151, 3162, 3186, 3259, 3496, 3581
Zero-point energy: 505 kJ/mol
Entropy at 298.15 K (vibrations below 60 cm^-1 counted as 60): 466.2 J/(mol K)
Rotational constants (GHz): 2.285, 0.394, 0.353

## CO[C@](O)(C[SiH3])[C@@H]1CO1, C5H12O3Si

Harmonic vibrations (cm^-1): 70, 72, 120, 128, 157, 198, 222, 264, 330, 354, 385, 465, 512, 530, 549, 600, 678, 744, 785, 830, 866, 914, 949, 963, 970, 972, 1065, 1078, 1092, 1111, 1122, 1170, 1180, 1188, 1227, 1247, 1282, 1311, 1382, 1455, 1462, 1477, 1508, 1523, 1526, 2251, 2253, 2263, 3030, 3054, 3101, 3109, 3129, 3142, 3150, 3239, 3763
Zero-point energy: 440 kJ/mol
Entropy at 298.15 K (vibrations below 60 cm^-1 counted as 60): 426.5 J/(mol K)
Rotational constants (GHz): 1.727, 1.125, 0.921

## Cl[C@H]1CCCS[C@H]1COc1nccnn1, C9H12ClN3OS

Harmonic vibrations (cm^-1): 38, 42, 67, 106, 142, 164, 170, 235, 260, 299, 311, 325, 365, 395, 415, 477, 514, 550, 606, 625, 652, 673, 707, 760, 812, 844, 864, 869, 877, 924, 963, 999, 1007, 1022, 1028, 1063, 1067, 1090, 1107, 1134, 1144, 1159, 1187, 1214, 1252, 1265, 1278, 1306, 1321, 1336, 1357, 1366, 1386, 1392, 1405, 1424, 1466, 1483, 1487, 1505, 1518, 1582, 1602, 3035, 3048, 3054, 3075, 3083, 3097, 3100, 3110, 3114, 3165, 3179, 3217
Zero-point energy: 558 kJ/mol
Entropy at 298.15 K (vibrations below 60 cm^-1 counted as 60): 486.2 J/(mol K)
Rotational constants (GHz): 0.951, 0.300, 0.261

## CC(=O)NC(=S)CP(C)C, C6H12NOPS

Harmonic vibrations (cm^-1): 29, 41, 69, 84, 119, 163, 184, 219, 231, 251, 264, 303, 349, 386, 440, 549, 590, 634, 676, 718, 723, 732, 775, 824, 850, 916, 925, 950, 975, 1007, 1060, 1111, 1206, 1218, 1291, 1313, 1324, 1332, 1403, 1456, 1463, 1467, 1476, 1478, 1485, 1493, 1534, 1786, 3026, 3027, 3054, 3089, 3110, 3114, 3126, 3127, 3142, 3165, 3179, 3577
Zero-point energy: 464 kJ/mol
Entropy at 298.15 K (vibrations below 60 cm^-1 counted as 60): 472.1 J/(mol K)
Rotational constants (GHz): 1.244, 0.765, 0.553

## C=Cc1ccsc1, C6H6S

Harmonic vibrations (cm^-1): 76, 218, 229, 432, 460, 551, 586, 663, 696, 710, 807, 847, 884, 900, 919, 940, 1014, 1042, 1103, 1178, 1275, 1326, 1424, 1437, 1473, 1565, 1682, 3155, 3164, 3221, 3243, 3248, 3255
Zero-point energy: 262 kJ/mol
Entropy at 298.15 K (vibrations below 60 cm^-1 counted as 60): 336.6 J/(mol K)
Rotational constants (GHz): 6.734, 1.476, 1.211